**Conformers, computed (isolated molecules, atoms numbered as in the SMILES, hydrogens last, ±0.4 kJ/mol)**

C1CS[C@@H]2CC[C@@H]2C1

conformer	shape	energy above the lowest (kJ/mol)
1	C5 on C4 axial; C6 on C7 axial	0.00
2	differs in other angles	9.47

C1CS[C@@H]2CC[C@@H]3CCC[C@]32C1

conformer	shape	energy above the lowest (kJ/mol)
1	C5 on C4 axial; C10 on C11 axial; C7 on C11 equatorial	0.00
2	differs in other angles	15.28

C1CS[C@@H]2CC[C@H]3CCC[C@]32C1

conformer	shape	energy above the lowest (kJ/mol)
1	C5 on C4 axial; C10 on C11 axial; C7 on C11 equatorial	0.00
2	differs in other angles	14.33